Geometry and vibrations, computed (gas phase, Å, at the energy minimum)

**O=C[C@@H]1C(=O)N[C@H]1OC(F)(F)F, C5H4F3NO3**

Harmonic vibrations (cm^-1): 34, 50, 79, 99, 131, 179, 225, 293, 343, 428, 441, 498, 532, 600, 638, 652, 686, 740, 764, 846, 899, 983, 1000, 1044, 1082, 1108, 1160, 1170, 1200, 1268, 1297, 1318, 1332, 1398, 1417, 1434, 1772, 1881, 2983, 3118, 3140, 3628
Zero-point energy: 2.721 eV
Entropy at 298.15 K (vibrations below 60 cm^-1 counted as 60): 437.6 J/(mol K)
Rotational constants (GHz): 1.656, 0.579, 0.486

16
O=C[C@@H]1C(=O)N[C@H]1OC(F)(F)F C5H4F3NO3
O -0.1312 1.6547 -2.3148
F 0.8936 0.5173 3.4235
O -0.3713 -2.4224 -1.8734
O 0.6700 0.1918 1.3018
H 1.7069 -0.4728 -0.8684
N -0.9112 -1.0589 -0.0209
H 1.0837 0.3107 -3.1902
H -0.7279 1.0800 0.0610
C 0.0608 0.6417 2.4128
C -0.1552 0.1605 0.1406
F -1.0541 -0.0503 2.6875
C -0.2477 -1.4864 -1.1416
C 0.6692 -0.2298 -1.0888
C 0.5407 0.6535 -2.2966
F -0.3013 1.9210 2.3121
H -1.7251 -1.4107 0.4554

**O=C[C@@H]1C(=O)N[C@H]1c1ccco1, C8H7NO3**

Harmonic vibrations (cm^-1): 40, 49, 73, 113, 163, 200, 228, 341, 380, 389, 505, 608, 625, 663, 682, 742, 757, 825, 832, 850, 885, 898, 940, 965, 1001, 1029, 1039, 1085, 1106, 1151, 1173, 1186, 1238, 1257, 1284, 1317, 1374, 1396, 1415, 1428, 1551, 1648, 1769, 1862, 2970, 3108, 3111, 3260, 3270, 3294, 3623
Zero-point energy: 3.825 eV
Entropy at 298.15 K (vibrations below 60 cm^-1 counted as 60): 428.4 J/(mol K)
Rotational constants (GHz): 1.752, 0.637, 0.530

19
O=C[C@@H]1C(=O)N[C@H]1c1ccco1 C8H7NO3
C -2.3641 -1.2374 1.0142
O 1.8409 2.6923 -0.8085
C -2.0789 -0.1031 -0.8788
C 2.0170 2.0630 0.2061
H 1.5375 -1.7932 -1.2366
C -0.8781 -0.2835 -0.2733
C 0.4947 0.1333 -0.6292
N 1.4947 -0.9444 -0.6971
H -2.2466 0.4119 -1.8081
H 0.8950 0.7493 1.4873
C 2.2917 -0.4744 0.3023
C 1.3542 0.7507 0.5001
O 3.3108 -0.8557 0.8052
H 0.4710 0.7552 -1.5217
O -1.0349 -0.9766 0.8895
C -3.0527 -0.7273 -0.0339
H 2.7152 2.4166 0.9813
H -4.1147 -0.7881 -0.1887
H -2.6526 -1.7884 1.8898

**O=C[C@@H]1NC(=O)[C@@H]1C(F)(F)F, C5H4F3NO2**

Harmonic vibrations (cm^-1): 63, 73, 94, 125, 179, 240, 306, 313, 400, 430, 499, 540, 566, 646, 681, 736, 758, 835, 870, 978, 1017, 1045, 1106, 1151, 1173, 1194, 1224, 1269, 1304, 1353, 1392, 1407, 1411, 1782, 1883, 2977, 3050, 3138, 3617
Zero-point energy: 2.593 eV
Entropy at 298.15 K (vibrations below 60 cm^-1 counted as 60): 413.5 J/(mol K)
Rotational constants (GHz): 1.454, 1.123, 0.781

15
O=C[C@@H]1NC(=O)[C@@H]1C(F)(F)F C5H4F3NO2
N -0.9803 -0.8243 -1.1384
C 0.8162 1.3701 0.5250
H 1.0071 -1.4651 1.6349
H -1.4364 -1.1061 0.9422
F 0.8400 2.6618 0.2190
H -1.2972 1.3026 0.6387
C -0.4991 0.7469 0.1548
O -0.7193 1.1948 -2.3373
C -0.7364 0.5080 -1.3607
C 0.5974 -1.6125 0.6233
F 1.0402 1.2584 1.8447
C -0.6287 -0.7986 0.2733
H -0.9086 -1.5970 -1.7813
F 1.8403 0.7774 -0.0967
O 1.0649 -2.4166 -0.1414

**O=C[C@@H]1NC(=O)[C@H]1CCO, C6H9NO3**

Harmonic vibrations (cm^-1): 57, 67, 82, 177, 186, 190, 284, 333, 368, 452, 476, 490, 522, 586, 703, 780, 801, 892, 930, 967, 1024, 1030, 1072, 1102, 1126, 1148, 1183, 1206, 1221, 1263, 1277, 1332, 1342, 1381, 1392, 1404, 1413, 1460, 1483, 1517, 1786, 1844, 2924, 2992, 3036, 3059, 3090, 3099, 3100, 3619, 3714
Zero-point energy: 4.152 eV
Entropy at 298.15 K (vibrations below 60 cm^-1 counted as 60): 414.5 J/(mol K)
Rotational constants (GHz): 2.396, 0.836, 0.656

19
O=C[C@@H]1NC(=O)[C@H]1CCO C6H9NO3
H -0.7428 1.9267 -1.6482
H -2.1303 1.6536 0.2445
H -3.1345 0.6823 -0.8273
H 2.1450 -0.4888 2.3047
N 2.0107 -0.2873 -0.3519
C 0.0644 0.0721 0.3172
O 1.1687 1.7066 -1.2830
O -1.6583 1.6465 -1.7772
H 0.7729 -2.0257 0.0016
H -0.0475 0.6434 1.2417
C 1.5613 -1.3220 1.8695
C 1.1179 0.7173 -0.5977
C -2.1081 0.9799 -0.6205
C -1.2899 -0.2610 -0.2802
H -1.1635 -0.8550 -1.1874
C 1.0977 -1.0921 0.4580
O 1.2996 -2.3127 2.5027
H -1.8429 -0.8684 0.4398
H 2.8796 -0.5156 -0.8063

**O=C[C@@H]1NC(=O)[C@@H]1OC(F)(F)F, C5H4F3NO3**

Harmonic vibrations (cm^-1): 46, 62, 71, 89, 148, 211, 214, 266, 381, 413, 450, 476, 548, 607, 639, 667, 694, 725, 776, 828, 909, 948, 972, 1035, 1099, 1173, 1176, 1194, 1198, 1262, 1289, 1325, 1353, 1386, 1403, 1412, 1782, 1889, 2982, 3065, 3126, 3621
Zero-point energy: 2.722 eV
Entropy at 298.15 K (vibrations below 60 cm^-1 counted as 60): 436.6 J/(mol K)
Rotational constants (GHz): 1.408, 0.708, 0.559

16
O=C[C@@H]1NC(=O)[C@@H]1OC(F)(F)F C5H4F3NO3
O -2.4464 -0.7426 -1.0579
N -1.2590 -0.7840 1.4597
C 1.5906 1.1839 -1.0848
H 0.0299 -2.0352 0.2689
F 1.4885 2.1499 -1.9690
O -0.8635 1.3099 2.4906
F 2.6993 1.3665 -0.3700
H -2.1982 -1.0736 1.6812
F 1.7410 0.0193 -1.7352
C -0.4877 -1.0742 0.2597
O 0.4809 1.1888 -0.3227
C -1.2572 -0.9305 -1.0328
C 0.4078 0.1466 0.6283
H -0.6649 -1.0338 -1.9550
H 1.3902 -0.1112 1.0155
C -0.6511 0.4201 1.7235

**O=C[C@@H]1NC(=O)[C@H]1OC(F)(F)F, C5H4F3NO3**

Harmonic vibrations (cm^-1): 35, 62, 73, 81, 140, 213, 228, 277, 312, 388, 441, 480, 535, 577, 632, 671, 699, 722, 774, 864, 919, 954, 976, 1069, 1104, 1149, 1192, 1196, 1204, 1259, 1268, 1327, 1362, 1385, 1406, 1416, 1782, 1886, 2960, 3066, 3100, 3635
Zero-point energy: 2.717 eV
Entropy at 298.15 K (vibrations below 60 cm^-1 counted as 60): 439.3 J/(mol K)
Rotational constants (GHz): 1.412, 0.653, 0.507

16
O=C[C@@H]1NC(=O)[C@H]1OC(F)(F)F C5H4F3NO3
O -1.1664 0.8667 -0.7378
C -0.5435 -0.2465 -0.1372
H 0.7480 1.1175 1.0264
O -2.4037 -1.3122 1.2161
C -1.3245 -0.8209 1.0672
N -0.2676 -0.5651 1.9004
F -1.2448 2.3262 -2.3241
F 0.6798 1.4972 -1.8067
O 2.2612 -1.6070 1.2755
C -0.6328 1.2382 -1.9157
C 1.8934 -0.6521 0.6393
C 0.5853 0.0460 0.8948
H 2.5014 -0.2294 -0.1780
H -0.2916 -1.0091 -0.8735
F -0.7575 0.2958 -2.8496
H -0.0368 -0.9451 2.8030